# Conformers, computed (isolated molecules, atoms numbered as in the SMILES, hydrogens last, machine-learned potential, ±0.4 kJ/mol)

## CC(=O)O[C@@H](O)C(=O)Cc1ccncc1

conformer: shape, ΔE (kJ/mol)
1: C1-C2-O4-C5 -178°; C2-O4-C5-O6 139°; O4-C5-O6-H20 96°; O4-C5-C7-O8 -109°; C5-C7-C9-C10 -88°; hydrogen bond O6-H···O8 2.06 Å, 0.00
2: C1-C2-O4-C5 -177°; C2-O4-C5-O6 138°; O4-C5-O6-H20 96°; O4-C5-C7-O8 -109°; C5-C7-C9-C10 -88°; hydrogen bond O6-H···O8 2.06 Å, 0.05
3: C1-C2-O4-C5 179°; C2-O4-C5-O6 64°; O4-C5-O6-H20 -72°; O4-C5-C7-O8 95°; C5-C7-C9-C10 65°; hydrogen bond O6-H···O3 2.13 Å, 4.84
4: C1-C2-O4-C5 -174°; C2-O4-C5-O6 88°; O4-C5-O6-H20 99°; O4-C5-C7-O8 -117°; C5-C7-C9-C10 49°; hydrogen bond O6-H···O8 2.05 Å, 5.49

## C[C@@]1(NC(=O)Nc2ncns2)CC[C@]2(NO)CCO[C@@]2(F)O1

1: C1-C2-N3-C4 64°; C2-N3-C4-O5 -6°; N3-C4-N6-C7 179°; C4-N6-C7-N8 -179°; C13-C14-N15-O16 -79°; C1 on C2 equatorial; N3 on C2 axial; N15 on C14 axial; C17 on C14 equatorial; O19 on C20 equatorial; F21 on C20 axial, 0.00
2: C1-C2-N3-C4 64°; C2-N3-C4-O5 -5°; N3-C4-N6-C7 179°; C4-N6-C7-N8 -179°; C13-C14-N15-O16 -167°; C1 on C2 equatorial; N3 on C2 axial; N15 on C14 axial; C17 on C14 equatorial; O19 on C20 equatorial; F21 on C20 axial, 4.95
3: C1-C2-N3-C4 61°; C2-N3-C4-O5 3°; N3-C4-N6-C7 2°; C4-N6-C7-N8 -1°; C13-C14-N15-O16 -167°; C1 on C2 equatorial; N3 on C2 axial; N15 on C14 axial; C17 on C14 equatorial; O19 on C20 equatorial; F21 on C20 axial; hydrogen bond N3-H···N8 1.96 Å, 9.71
4: C1-C2-N3-C4 -60°; C2-N3-C4-O5 24°; N3-C4-N6-C7 -176°; C4-N6-C7-N8 179°; C13-C14-N15-O16 -170°; C1 on C2 equatorial; N3 on C2 axial; N15 on C14 axial; C17 on C14 equatorial; O19 on C20 equatorial; F21 on C20 axial, 14.31
5: C1-C2-N3-C4 66°; C2-N3-C4-O5 -4°; N3-C4-N6-C7 178°; C4-N6-C7-N8 -178°; C13-C14-N15-O16 -80°, 17.96

## CC1(C)CC[C@@](C)(O)[C@@H]1C(N)=O

1: C5-C6-O8-H26 -74°; C6-C9-C10-N11 65°; C9-C10-N11-H28 -13°, 0.00
2: C5-C6-O8-H26 -65°; C6-C9-C10-N11 133°; C9-C10-N11-H28 1°, 3.40
3: C5-C6-O8-H26 -69°; C6-C9-C10-N11 128°; C9-C10-N11-H28 176°, 7.56
4: C5-C6-O8-H26 43°; C6-C9-C10-N11 121°; C9-C10-N11-H28 -171°, 13.13

## CC1(C)CC[C@@](C)(O)[C@H]1C(N)=O

1: C5-C6-O8-H26 157°; C6-C9-C10-N11 -152°; C9-C10-N11-H28 2°; hydrogen bond O8-H···O12 1.88 Å, 0.00
2: C5-C6-O8-H26 154°; C6-C9-C10-N11 -154°; C9-C10-N11-H28 -1°; hydrogen bond O8-H···O12 1.82 Å, 6.39
3: C5-C6-O8-H26 -66°; C6-C9-C10-N11 22°; C9-C10-N11-H28 10°; hydrogen bond N11-H···O8 1.96 Å, 8.36
4: C5-C6-O8-H26 39°; C6-C9-C10-N11 21°; C9-C10-N11-H28 6°; hydrogen bond N11-H···O8 1.98 Å, 10.64

## CCCC(=O)C(=O)Cc1ccc([N+](=O)[O-])cc1

1: C1-C2-C3-C4 61°; C2-C3-C4-O5 -112°; C3-C4-C6-O7 24°; C4-C6-C8-C9 70°; C6-C8-C9-C10 72°, 0.00
2: C1-C2-C3-C4 -178°; C2-C3-C4-O5 -2°; C3-C4-C6-O7 12°; C4-C6-C8-C9 77°; C6-C8-C9-C10 -98°, 2.34
3: C1-C2-C3-C4 -71°; C2-C3-C4-O5 -11°; C3-C4-C6-O7 9°; C4-C6-C8-C9 77°; C6-C8-C9-C10 78°, 2.40
4: C1-C2-C3-C4 -179°; C2-C3-C4-O5 -105°; C3-C4-C6-O7 26°; C4-C6-C8-C9 74°; C6-C8-C9-C10 82°, 2.73

## N[C@@H]1C[C@H]([N+](=O)[O-])OC1=O

1: H11-N1-C2-C3 64°; C3-C4-N5-O6 101°; hydrogen bond N1-H···O7 2.28 Å, 0.00
2: H11-N1-C2-C3 167°; C3-C4-N5-O6 64°, 8.19
3: H11-N1-C2-C3 63°; C3-C4-N5-O6 102°, 8.53
4: H11-N1-C2-C3 151°; C3-C4-N5-O6 98°, 10.85
5: H11-N1-C2-C3 -69°; C3-C4-N5-O6 99°; hydrogen bond N1-H···O7 2.28 Å, 11.94